Calculated conformers (gas phase, atoms numbered as in the SMILES, hydrogens last, machine-learned potential, ±0.1 kcal/mol)

COC[C@@H]1C[C@@H]1N(C)C:

conformer: shape, ΔE (kcal/mol)
1: C1-O2-C3-C4 -179°; O2-C3-C4-C5 160°; C5-C6-N7-C8 81°, 0.00
2: C1-O2-C3-C4 75°; O2-C3-C4-C5 156°; C5-C6-N7-C8 -156°, 1.20
3: C1-O2-C3-C4 180°; O2-C3-C4-C5 -78°; C5-C6-N7-C8 81°, 1.31
4: C1-O2-C3-C4 70°; O2-C3-C4-C5 -92°; C5-C6-N7-C8 81°, 1.95
5: C1-O2-C3-C4 -64°; O2-C3-C4-C5 -66°; C5-C6-N7-C8 81°, 1.95

COC[C@@H]1C[C@H]1N(C)C:

1: C1-O2-C3-C4 179°; O2-C3-C4-C5 151°; C5-C6-N7-C8 -84°, 0.00
2: C1-O2-C3-C4 -178°; O2-C3-C4-C5 -81°; C5-C6-N7-C8 153°, 0.70
3: C1-O2-C3-C4 179°; O2-C3-C4-C5 36°; C5-C6-N7-C8 -84°, 0.85
4: C1-O2-C3-C4 -75°; O2-C3-C4-C5 162°; C5-C6-N7-C8 153°, 0.86
5: C1-O2-C3-C4 71°; O2-C3-C4-C5 146°; C5-C6-N7-C8 153°, 0.88

C=C[C@@H]1C(=O)N[C@@H]1CC(C)=O:

1: C1-C2-C3-C4 -8°; N6-C7-C8-C9 65°; C7-C8-C9-C10 176°, 0.00
2: C1-C2-C3-C4 -134°; N6-C7-C8-C9 68°; C7-C8-C9-C10 175°, 0.42
3: C1-C2-C3-C4 -5°; N6-C7-C8-C9 -176°; C7-C8-C9-C10 -179°, 0.73

OB(O)[C@@H](O)c1ncnnc1F:

1: H13-O1-B2-O3 178°; O1-B2-O3-H14 1°; O1-B2-C4-O5 7°; B2-C4-O5-H16 113°; B2-C4-C6-N7 -105°; hydrogen bond O1-H···O5 2.13 Å; hydrogen bond O5-H···N7 2.05 Å, 0.00
2: H13-O1-B2-O3 179°; O1-B2-O3-H14 -179°; O1-B2-C4-O5 176°; B2-C4-O5-H16 121°; B2-C4-C6-N7 -111°; hydrogen bond O3-H···O5 2.09 Å; hydrogen bond O5-H···N7 2.02 Å, 1.60
3: H13-O1-B2-O3 -179°; O1-B2-O3-H14 0°; O1-B2-C4-O5 165°; B2-C4-O5-H16 39°; B2-C4-C6-N7 -101°, 4.28
4: H13-O1-B2-O3 -2°; O1-B2-O3-H14 3°; O1-B2-C4-O5 -93°; B2-C4-O5-H16 122°; B2-C4-C6-N7 -118°; hydrogen bond O5-H···N7 2.04 Å, 6.36
5: H13-O1-B2-O3 2°; O1-B2-O3-H14 0°; O1-B2-C4-O5 10°; B2-C4-O5-H16 1°; B2-C4-C6-N7 123°; hydrogen bond O5-H···O1 2.15 Å, 7.13